**Conformers of CS/C=C\[C@H](C=O)CF, calculated (isolated molecules, atoms numbered as in the SMILES, hydrogens last, machine-learned potential, ±0.1 kcal/mol)**

| conformer | shape | ΔE (kcal/mol) |
| --- | --- | --- |
| 1 | C1-S2-C3-C4 -154°; C3-C4-C5-C6 -89°; C4-C5-C6-O7 -122°; C4-C5-C8-F9 -62° | 0.00 |
| 2 | C1-S2-C3-C4 -162°; C3-C4-C5-C6 -86°; C4-C5-C6-O7 -142°; C4-C5-C8-F9 52° | 0.26 |
| 3 | C1-S2-C3-C4 162°; C3-C4-C5-C6 -156°; C4-C5-C6-O7 -5°; C4-C5-C8-F9 -176° | 0.46 |
| 4 | C1-S2-C3-C4 -148°; C3-C4-C5-C6 50°; C4-C5-C6-O7 -154°; C4-C5-C8-F9 -62° | 1.47 |

18
CS/C=C\[C@H](C=O)CF conformer 1, 0.00 kcal/mol
C -0.607 -3.030 1.586
S -0.734 -1.879 0.204
C 0.712 -0.936 0.481
C 0.867 0.330 0.079
C -0.184 1.128 -0.636
C -0.030 0.912 -2.126
O 0.162 1.800 -2.921
C -0.121 2.602 -0.305
F -0.354 2.773 1.052
H -1.421 -3.741 1.477
H -0.707 -2.508 2.533
H 0.339 -3.565 1.546
H 1.521 -1.456 0.978
H 1.823 0.811 0.245
H -1.167 0.726 -0.359
H -0.086 -0.143 -2.449
H 0.861 3.014 -0.533
H -0.875 3.162 -0.853

18
CS/C=C\[C@H](C=O)CF conformer 2, 0.26 kcal/mol
C -2.611 2.335 0.200
S -1.159 1.545 -0.517
C -1.205 0.018 0.336
C -0.160 -0.811 0.435
C 1.184 -0.536 -0.169
C 1.224 -1.009 -1.617
O 2.184 -1.523 -2.131
C 2.325 -1.120 0.634
F 2.086 -2.468 0.861
H -3.502 1.744 0.003
H -2.712 3.301 -0.288
H -2.483 2.484 1.268
H -2.162 -0.248 0.767
H -0.293 -1.761 0.934
H 1.324 0.553 -0.221
H 0.295 -0.832 -2.186
H 2.406 -0.633 1.604
H 3.261 -1.038 0.087

18
CS/C=C\[C@H](C=O)CF conformer 3, 0.46 kcal/mol
C 2.783 1.340 1.557
S 1.303 0.334 1.353
C 0.631 1.086 -0.076
C -0.286 0.507 -0.860
C -0.824 -0.867 -0.617
C -1.358 -1.515 -1.877
O -1.437 -0.955 -2.944
C -1.931 -0.826 0.435
F -2.354 -2.116 0.725
H 3.277 0.989 2.459
H 2.518 2.387 1.683
H 3.453 1.218 0.711
H 0.986 2.086 -0.289
H -0.671 1.048 -1.712
H -0.038 -1.519 -0.217
H -1.698 -2.555 -1.760
H -1.560 -0.377 1.354
H -2.793 -0.265 0.075

18
CS/C=C\[C@H](C=O)CF conformer 4, 1.47 kcal/mol
C -1.565 -0.624 -2.613
S -0.547 -0.982 -1.169
C -1.299 0.089 -0.009
C -0.637 0.681 0.992
C 0.849 0.594 1.202
C 1.629 0.916 -0.067
O 2.735 0.497 -0.294
C 1.311 -0.726 1.792
F 0.747 -0.879 3.051
H -1.411 0.396 -2.953
H -1.258 -1.316 -3.392
H -2.615 -0.790 -2.383
H -2.372 0.203 -0.099
H -1.214 1.246 1.712
H 1.138 1.379 1.909
H 1.129 1.623 -0.751
H 2.392 -0.743 1.896
H 0.989 -1.566 1.177